Enthalpies of isomers of C17H15N5O (calculated, isolated molecules, 298.15 K, ±0.3 kcal/mol)

{"isomer": "O=C(Nc1ccccc1)Nc1ccc(/C=C/c2ccc[nH]2)nn1", "relative_enthalpy_kcal_per_mol": 2.8}
{"isomer": "O=C(Nc1ccccc1)Nc1ccc(/C=C\\c2ccc[nH]2)nn1", "relative_enthalpy_kcal_per_mol": 0.0}